**Computed tautomers (gas phase, 298.15 K, ±0.5 kcal/mol)**

tautomer A: tautomer B | ΔH (A to B) (kcal/mol) | ΔG (A to B) (kcal/mol)
Cc1c[nH]c(N(C)C)n1: Cc1cnc(N(C)C)[nH]1 | 0.8 | 0.9
Cc1cc(C2CC2)[nH]n1: Cc1cc(C2CC2)n[nH]1 | -0.4 | -0.5
COC(O)(Cc1ccncc1)OC(C)=O: C=C(O)OC(O)(Cc1ccncc1)OC | 25.2 | 25.6
CC(C)c1ccc2nc(C(C)(C)C)[nH]c2c1: CC(C)c1ccc2[nH]c(C(C)(C)C)nc2c1 | 0.1 | 0.1
O=C(C=CC[N+](=O)[O-])CCl: O=C(CCl)CC=C[N+](=O)[O-] | 1.3 | 1.6
O=C(C=CC[N+](=O)[O-])CCl: [O-][N+](O)=C=CCC(O)=CCl | 45.1 | 44.6
O=C(C=CC[N+](=O)[O-])CCl: O=C(CCl)CC=C=[N+]([O-])O | 40.1 | 39.1
O=C(C=CC[N+](=O)[O-])CCl: [O-][N+](O)=CC=CC(O)=CCl | 8.3 | 8.8
CC(=O)OCC(=O)OCC(C)C: CC(=O)OC=C(O)OCC(C)C | 26.7 | 26.0
CC(=O)OCC(=O)OCC(C)C: C=C(O)OCC(=O)OCC(C)C | 27.2 | 27.6
CC(=O)OCC(=O)OCC(C)C: C=C(O)OC=C(O)OCC(C)C | 54.9 | 54.9
COP(OC)OC[N+](=O)[O-]: COP(OC)OC=[N+]([O-])O | 13.7 | 13.3
CC1CC(C(=O)O)CO1: CC1CC(=C(O)O)CO1 | 25.3 | 24.6
CSN1CCC(NC(C)=O)CC1=O: CSN1CCC(N=C(C)O)CC1=O | 12.2 | 13.0
CSN1CCC(NC(C)=O)CC1=O: C=C(O)NC1C=C(O)N(SC)CC1 | 41.9 | 42.8
CSN1CCC(NC(C)=O)CC1=O: C=C(O)NC1CCN(SC)C(=O)C1 | 25.3 | 26.2
CSN1CCC(NC(C)=O)CC1=O: CSN1CCC(NC(C)=O)C=C1O | 17.7 | 17.9
O=C(NCF)NC[N+](=O)[O-]: O=[N+]([O-])CNC(O)=NCF | 13.6 | 13.5
O=C(NCF)NC[N+](=O)[O-]: [O-][N+](O)=CNC(O)=NCF | 24.8 | 24.2
O=C(NCF)NC[N+](=O)[O-]: O=C(NC=[N+]([O-])O)NCF | 13.0 | 13.2
O=C(NCF)NC[N+](=O)[O-]: [O-][N+](O)=CN=C(O)NCF | 16.6 | 17.0
O=C1OCC([N+](=O)[O-])C1Cl: [O-][N+](O)=C1COC(O)=C1Cl | 27.3 | 26.8
O=C1OCC([N+](=O)[O-])C1Cl: O=[N+]([O-])C1COC(O)=C1Cl | 17.9 | 17.4
O=C1OCC([N+](=O)[O-])C1Cl: O=C1OCC(=[N+]([O-])O)C1Cl | 11.3 | 10.8
C#CCNC(=O)OCF: C#CCN=C(O)OCF | 19.4 | 20.3